# Electron affinities of radicals (computed, gas phase, 298.15 K, ±0.6 kcal/mol)

{"radical": "COc1cccc(NC(=O)[CH]O)c1", "anion": "COc1cccc(NC(=O)[CH-]O)c1", "electron_affinity_kcal_per_mol": 34.7}
{"radical": "COc1cccc(NC(=O)[CH]OC(C)=O)c1", "anion": "COc1cccc(NC(=O)[CH-]OC(C)=O)c1", "electron_affinity_kcal_per_mol": 45.0}
{"radical": "[CH2]S(=O)(=O)c1cccc(NC(=O)CS(C)(=O)=O)c1", "anion": "[CH2-]S(=O)(=O)c1cccc(NC(=O)CS(C)(=O)=O)c1", "electron_affinity_kcal_per_mol": 59.6}
{"radical": "[CH2]C(=O)OCC(=O)Nc1cccc(OC)c1", "anion": "[CH2-]C(=O)OCC(=O)Nc1cccc(OC)c1", "electron_affinity_kcal_per_mol": 60.6}
{"radical": "COc1cccc([N]C(=O)COC(C)=O)c1", "anion": "COc1cccc([N-]C(=O)COC(C)=O)c1", "electron_affinity_kcal_per_mol": 65.1}
{"radical": "[CH2]S(=O)(=O)CC(=O)Nc1cccc(F)c1", "anion": "[CH2-]S(=O)(=O)CC(=O)Nc1cccc(F)c1", "electron_affinity_kcal_per_mol": 68.0}
{"radical": "[CH2]S(=O)(=O)CC(=O)Nc1cccc(Cl)c1", "anion": "[CH2-]S(=O)(=O)CC(=O)Nc1cccc(Cl)c1", "electron_affinity_kcal_per_mol": 68.4}
{"radical": "[CH2]S(=O)(=O)CC(=O)Nc1cccc(C(=O)O)c1", "anion": "[CH2-]S(=O)(=O)CC(=O)Nc1cccc(C(=O)O)c1", "electron_affinity_kcal_per_mol": 68.4}
{"radical": "COc1cccc(NC(=O)C[O])c1", "anion": "COc1cccc(NC(=O)C[O-])c1", "electron_affinity_kcal_per_mol": 68.8}
{"radical": "COc1cccc([N]C(=O)CO)c1", "anion": "COc1cccc([N-]C(=O)CO)c1", "electron_affinity_kcal_per_mol": 70.4}
{"radical": "[CH2]S(=O)(=O)CC(=O)Nc1cccc(S(C)(=O)=O)c1", "anion": "[CH2-]S(=O)(=O)CC(=O)Nc1cccc(S(C)(=O)=O)c1", "electron_affinity_kcal_per_mol": 71.0}
{"radical": "[CH2]S(=O)(=O)CC(=O)Nc1cccc(C#N)c1", "anion": "[CH2-]S(=O)(=O)CC(=O)Nc1cccc(C#N)c1", "electron_affinity_kcal_per_mol": 71.5}
{"radical": "COc1cccc([N]C(=O)C[N+](=O)[O-])c1", "anion": "COc1cccc([N-]C(=O)C[N+](=O)[O-])c1", "electron_affinity_kcal_per_mol": 75.5}
{"radical": "CS(=O)(=O)[CH]C(=O)Nc1cccc(F)c1", "anion": "CS(=O)(=O)[CH-]C(=O)Nc1cccc(F)c1", "electron_affinity_kcal_per_mol": 79.0}
{"radical": "CS(=O)(=O)[CH]C(=O)Nc1cccc(Cl)c1", "anion": "CS(=O)(=O)[CH-]C(=O)Nc1cccc(Cl)c1", "electron_affinity_kcal_per_mol": 79.5}
{"radical": "CS(=O)(=O)[CH]C(=O)Nc1cccc(C(=O)O)c1", "anion": "CS(=O)(=O)[CH-]C(=O)Nc1cccc(C(=O)O)c1", "electron_affinity_kcal_per_mol": 79.7}
{"radical": "CS(=O)(=O)CC(=O)[N]c1cccc(Cl)c1", "anion": "CS(=O)(=O)CC(=O)[N-]c1cccc(Cl)c1", "electron_affinity_kcal_per_mol": 79.9}
{"radical": "CS(=O)(=O)CC(=O)[N]c1cccc(F)c1", "anion": "CS(=O)(=O)CC(=O)[N-]c1cccc(F)c1", "electron_affinity_kcal_per_mol": 81.4}
{"radical": "CS(=O)(=O)CC(=O)[N]c1cccc(C(=O)O)c1", "anion": "CS(=O)(=O)CC(=O)[N-]c1cccc(C(=O)O)c1", "electron_affinity_kcal_per_mol": 82.9}
{"radical": "CS(=O)(=O)[CH]C(=O)Nc1cccc(C#N)c1", "anion": "CS(=O)(=O)[CH-]C(=O)Nc1cccc(C#N)c1", "electron_affinity_kcal_per_mol": 83.3}
{"radical": "CS(=O)(=O)[CH]C(=O)Nc1cccc(S(C)(=O)=O)c1", "anion": "CS(=O)(=O)[CH-]C(=O)Nc1cccc(S(C)(=O)=O)c1", "electron_affinity_kcal_per_mol": 83.4}
{"radical": "CS(=O)(=O)CC(=O)[N]c1cccc(S(C)(=O)=O)c1", "anion": "CS(=O)(=O)CC(=O)[N-]c1cccc(S(C)(=O)=O)c1", "electron_affinity_kcal_per_mol": 85.4}
{"radical": "CS(=O)(=O)CC(=O)[N]c1cccc(C#N)c1", "anion": "CS(=O)(=O)CC(=O)[N-]c1cccc(C#N)c1", "electron_affinity_kcal_per_mol": 85.7}
{"radical": "CS(=O)(=O)CC(=O)Nc1cccc(C([O])=O)c1", "anion": "CS(=O)(=O)CC(=O)Nc1cccc(C(=O)[O-])c1", "electron_affinity_kcal_per_mol": 88.7}